Bond lengths and angles, computed (gas phase, atoms numbered as in the SMILES, hydrogens last)

**C#CN1CCC(S)CC1**

{"bond": "C1#C2", "length_angstrom": 1.207}
{"bond": "C2-N3", "length_angstrom": 1.350}
{"bond": "N3-C4", "length_angstrom": 1.464}
{"bond": "C4-C5", "length_angstrom": 1.520}
{"bond": "C5-C6", "length_angstrom": 1.523}
{"bond": "C6-S7", "length_angstrom": 1.814}
{"bond": "C6-C8", "length_angstrom": 1.523}
{"bond": "C8-C9", "length_angstrom": 1.520}
{"bond": "C9-N3", "length_angstrom": 1.464}

{"angle": "C1-C2-N3", "value_degrees": 179.2}
{"angle": "C2-N3-C4", "value_degrees": 114.4}
{"angle": "C2-N3-C9", "value_degrees": 114.4}
{"angle": "C4-N3-C9", "value_degrees": 113.0}
{"angle": "N3-C4-C5", "value_degrees": 109.9}
{"angle": "C4-C5-C6", "value_degrees": 110.7}
{"angle": "C5-C6-S7", "value_degrees": 112.4}
{"angle": "C5-C6-C8", "value_degrees": 110.3}
{"angle": "S7-C6-C8", "value_degrees": 112.5}
{"angle": "C6-C8-C9", "value_degrees": 110.7}
{"angle": "C8-C9-N3", "value_degrees": 109.9}

**C#CN1CCC([N+](=O)[O-])CC1**

{"bond": "C1#C2", "length_angstrom": 1.207}
{"bond": "C2-N3", "length_angstrom": 1.351}
{"bond": "N3-C4", "length_angstrom": 1.464}
{"bond": "C4-C5", "length_angstrom": 1.520}
{"bond": "C5-C6", "length_angstrom": 1.519}
{"bond": "C6-N7", "length_angstrom": 1.501}
{"bond": "N7=O8", "length_angstrom": 1.221}
{"bond": "N7-O9", "length_angstrom": 1.222}
{"bond": "C6-C10", "length_angstrom": 1.519}
{"bond": "C10-C11", "length_angstrom": 1.520}
{"bond": "C11-N3", "length_angstrom": 1.464}

{"angle": "C1-C2-N3", "value_degrees": 179.3}
{"angle": "C2-N3-C4", "value_degrees": 114.2}
{"angle": "C2-N3-C11", "value_degrees": 114.2}
{"angle": "C4-N3-C11", "value_degrees": 113.1}
{"angle": "N3-C4-C5", "value_degrees": 109.9}
{"angle": "C4-C5-C6", "value_degrees": 109.3}
{"angle": "C5-C6-N7", "value_degrees": 109.5}
{"angle": "C5-C6-C10", "value_degrees": 110.9}
{"angle": "N7-C6-C10", "value_degrees": 109.6}
{"angle": "C6-N7-O8", "value_degrees": 117.3}
{"angle": "C6-N7-O9", "value_degrees": 117.5}
{"angle": "O8-N7-O9", "value_degrees": 125.2}
{"angle": "C6-C10-C11", "value_degrees": 109.2}
{"angle": "C10-C11-N3", "value_degrees": 109.8}